Reaction enthalpies from bond strengths, calculated (isolated molecules, 298.15 K, bond dissociation enthalpies in kJ/mol, machine-learned potential, ±2 kJ/mol)

O=Cc1ccc2c(C(F)(F)F)c[nH]c2c1 + [H][H] -> FC(F)(F)c1c[nH]c2ccccc12 + C=O; broken C-C in O=Cc1ccc2c(C(F)(F)F)c[nH]c2c1 419.6, H-H in [H][H] 435.4; formed C-H in FC(F)(F)c1c[nH]c2ccccc12 473.3, C-H in C=O 368.5; ΔH 855.0 - 841.8 = 13.2 kJ/mol

CC(=O)C=Cc1ccc(C)cc1 + BrBr -> CC(=O)C=CBr + Cc1ccc(Br)cc1; broken C-C in CC(=O)C=Cc1ccc(C)cc1 492.1, Br-Br in BrBr 192.5; formed C-Br in CC(=O)C=CBr 331.3, C-Br in Cc1ccc(Br)cc1 344.9; ΔH 684.6 - 676.2 = 8.4 kJ/mol